**Conformers, computed (isolated molecules, atoms numbered as in the SMILES, hydrogens last, ±0.1 kcal/mol)**

C=Cc1cncs1:

| conformer | shape | energy above the lowest (kcal/mol) |
| --- | --- | --- |
| 1 | C1-C2-C3-C4 180° | 0.00 |
| 2 | C1-C2-C3-C4 0° | 1.71 |

CC(=O)Oc1cncs1:

| conformer | shape | energy above the lowest (kcal/mol) |
| --- | --- | --- |
| 1 | C1-C2-O4-C5 -180°; C2-O4-C5-C6 0° | 0.00 |
| 2 | C1-C2-O4-C5 179°; C2-O4-C5-C6 18° | 0.06 |
| 3 | C1-C2-O4-C5 2°; C2-O4-C5-C6 -91° | 3.63 |

COC(=O)c1cncs1:

| conformer | shape | energy above the lowest (kcal/mol) |
| --- | --- | --- |
| 1 | C1-O2-C3-O4 0°; O2-C3-C5-C6 -180° | 0.00 |
| 2 | C1-O2-C3-O4 0°; O2-C3-C5-C6 0° | 0.03 |

CS(=O)(=O)c1cncs1:

| conformer | shape | energy above the lowest (kcal/mol) |
| --- | --- | --- |
| 1 | C1-S2-C5-C6 -97° | 0.00 |
| 2 | C1-S2-C5-C6 0° | 3.21 |